# Computed conformers (isolated molecules, atoms numbered as in the SMILES, hydrogens last, from a machine-learned potential, ±0.4 kJ/mol)

## C#Cc1cc(Oc2ccccc2)on1

| conformer | shape | relative energy (kJ/mol) |
| --- | --- | --- |
| 1 | C4-C5-O6-C7 2°; C5-O6-C7-C8 86° | 0.0 |
| 2 | C4-C5-O6-C7 -128°; C5-O6-C7-C8 23° | 2.8 |

## C=C(C)c1cc(-c2ccc(Cl)cc2)on1

| conformer | shape | relative energy (kJ/mol) |
| --- | --- | --- |
| 1 | C1-C2-C4-C5 0°; C5-C6-C7-C8 -180° | 0.0 |
| 2 | C1-C2-C4-C5 -179°; C5-C6-C7-C8 179° | 7.7 |

## C=C(C)c1cc(-c2ccc([N+](=O)[O-])cc2)on1

| conformer | shape | relative energy (kJ/mol) |
| --- | --- | --- |
| 1 | C1-C2-C4-C5 0°; C5-C6-C7-C8 0°; C9-C10-N11-O12 1° | 0.0 |
| 2 | C1-C2-C4-C5 180°; C5-C6-C7-C8 180°; C9-C10-N11-O12 0° | 7.6 |

## C=C(C)c1cc(C(C)(C)C)on1

| conformer | shape | relative energy (kJ/mol) |
| --- | --- | --- |
| 1 | C1-C2-C4-C5 0°; C5-C6-C7-C8 121° | 0.0 |
| 2 | C1-C2-C4-C5 -180°; C5-C6-C7-C8 0° | 8.1 |

## C=C(C)c1cc(C(F)F)no1

| conformer | shape | relative energy (kJ/mol) |
| --- | --- | --- |
| 1 | C1-C2-C4-C5 180°; C5-C6-C7-F8 59° | 0.0 |
| 2 | C1-C2-C4-C5 -7°; C5-C6-C7-F8 57° | 4.3 |

## C=C(C)c1cc(CCO)on1

| conformer | shape | relative energy (kJ/mol) |
| --- | --- | --- |
| 1 | C1-C2-C4-C5 -1°; C5-C6-C7-C8 -99°; C6-C7-C8-O9 64°; C7-C8-O9-H22 -64° | 0.0 |
| 2 | C1-C2-C4-C5 -1°; C5-C6-C7-C8 111°; C6-C7-C8-O9 -178°; C7-C8-O9-H22 -178° | 4.2 |
| 3 | C1-C2-C4-C5 -2°; C5-C6-C7-C8 81°; C6-C7-C8-O9 -68°; C7-C8-O9-H22 171° | 5.0 |
| 4 | C1-C2-C4-C5 1°; C5-C6-C7-C8 111°; C6-C7-C8-O9 177°; C7-C8-O9-H22 70° | 6.2 |
| 5 | C1-C2-C4-C5 169°; C5-C6-C7-C8 119°; C6-C7-C8-O9 71°; C7-C8-O9-H22 -57° | 8.0 |